# Calculated proton affinities (gas phase, 298.15 K, ±0.5 kcal/mol)

## O=C(NCBr)c1ccccc1

ion formed	atom	proton affinity (kcal/mol)
[OH+]=C(NCBr)c1ccccc1	O	210.4

## COC(=O)C(C#N)Cc1ccco1

ion formed	atom	proton affinity (kcal/mol)
COC(=[OH+])C(C#N)Cc1ccco1	O	198.1
COC(=O)C(C#[NH+])Cc1ccco1	N	194.0
C[OH+]C(=O)C(C#N)Cc1ccco1	O	181.7

## CC(=O)OC(N)(O)CO

ion formed	atom	proton affinity (kcal/mol)
CC(=O)OC([NH3+])(O)CO	N	216.1
CC(=[OH+])OC(N)(O)CO	O	209.2

## CCC#CCN

ion formed	atom	proton affinity (kcal/mol)
CCC#CC[NH3+]	N	217.4

## CC(=O)NN1CCC(C(C)(C)C)CC1=O

ion formed	atom	proton affinity (kcal/mol)
CC(=O)NN1CCC(C(C)(C)C)CC1=[OH+]	O	220.9
CC(=[OH+])NN1CCC(C(C)(C)C)CC1=O	O	215.2